Calculated bonds broken and formed (gas phase, 298.15 K, bond dissociation enthalpies in kJ/mol, from a machine-learned potential, ±2 kJ/mol)

CC(C)(C)N1CCC(N)CC1 + methane (C) -> CC1CCN(C(C)(C)C)CC1 + ammonia (N)
Broken: C-N in CC(C)(C)N1CCC(N)CC1 363, C-H in methane (C) 438
Formed: C-C in CC1CCN(C(C)(C)C)CC1 375, N-H in ammonia (N) 449
ΔH = 801 - 824 = -23 kJ/mol

CC(C)(C)N1CCC([N+](=O)[O-])CC1 + bromine (BrBr) -> CC(C)(C)Br + O=[N+]([O-])C1CCN(Br)CC1
Broken: C-N in CC(C)(C)N1CCC([N+](=O)[O-])CC1 322, Br-Br in bromine (BrBr) 192
Formed: C-Br in CC(C)(C)Br 297, N-Br in O=[N+]([O-])C1CCN(Br)CC1 204
ΔH = 514 - 501 = 13 kJ/mol

CC(C)C1CCN(C#N)CC1 + chloromethane (CCl) -> methane (C) + CC(C)C1CCN(C#N)CC1Cl
Broken: H-C in CC(C)C1CCN(C#N)CC1 420, C-Cl in chloromethane (CCl) 350
Formed: H-C in methane (C) 438, C-Cl in CC(C)C1CCN(C#N)CC1Cl 357
ΔH = 770 - 795 = -25 kJ/mol

CC(C)C1CCN(C(=O)O)CC1 + chlorine (ClCl) -> hydrogen chloride (Cl) + CC(CCl)C1CCN(C(=O)O)CC1
Broken: H-C in CC(C)C1CCN(C(=O)O)CC1 425, Cl-Cl in chlorine (ClCl) 242
Formed: H-Cl in hydrogen chloride (Cl) 431, C-Cl in CC(CCl)C1CCN(C(=O)O)CC1 358
ΔH = 667 - 789 = -122 kJ/mol